**Isomers, computed (gas phase, 298.15 K, machine-learned potential, ±3 kJ/mol)**

**C14H14F3N5O2**

isomer: ΔH relative to the lowest isomer listed (kJ/mol)
- NCc1ccc(N(CN)C(=O)c2cnccc2OC(F)(F)F)nc1: 0.0
- O=C(Nc1cnon1)[C@H]1CCCC[C@@H](C(F)(F)F)c2cncnc21: 145.8

**C8H8N2O4**

- COC(=O)c1cnc(OC(C)=O)nc1: 0.0
- CC(=O)Oc1cnc(OC(C)=O)nc1: 6.5
- CC(=O)Oc1cnc(OC(C)=O)cn1: 13.4
- COC(=O)c1cnc(OC(C)=O)cn1: 32.5
- COC(=O)c1cnc(C(=O)OC)nc1: 47.0
- COC(=O)c1ncc(OC(C)=O)cn1: 49.1
- COC(=O)c1cnc(C(=O)OC)cn1: 57.1
- COC(=O)c1ccc(OC(C)=O)nn1: 108.4